## Isomers, calculated (isolated molecules, 298.15 K)

### C4H9BO2Si (±0.18 kcal/mol)

| isomer | ΔH relative to the lowest isomer listed (kcal/mol) |
| --- | --- |
| OB(O)/C=C/C=C\[SiH3] | 1.6 |
| OB(O)/C=C\C=C/[SiH3] | 3.3 |
| OB(O)/C=C\C=C\[SiH3] | 1.5 |
| OB(O)/C=C/C=C/[SiH3] | 0.0 |

### C16H14N2 (±0.8 kcal/mol)

| isomer | ΔH relative to the lowest isomer listed (kcal/mol) |
| --- | --- |
| N#Cc1ccc(/C=C/Cc2ccc(N)cc2)cc1 | 22.3 |
| Cc1cccc(/C=C/c2cc3cccnc3[nH]2)c1 | 10.3 |
| Nc1ccc2ccc(Cc3ccccc3)nc2c1 | 0.0 |
| N#Cc1cccc(C[C@@H]2Cc3cccnc3C2)c1 | 12.7 |
| Cc1ccc(-c2cc(-c3ccccc3)[nH]n2)cc1 | 13.4 |
| c1ccc(NCc2ccnc3ccccc23)cc1 | 11.0 |
| c1ccc(-c2ccc3nc(C4CC4)[nH]c3c2)cc1 | 15.8 |
| Cc1ccc([C@@H]2N[C@H]2c2ccc(C#N)cc2)cc1 | 35.0 |
| Cc1ccc(C(=N)Cc2ccc(C#N)cc2)cc1 | 17.8 |
| C=Cc1ccc2nc(Cc3ccccc3)[nH]c2c1 | 10.3 |
| NCc1ccc2ccc(-c3ccccc3)nc2c1 | 4.5 |
| N#Cc1ccc(C/C=C/c2ccc(N)cc2)cc1 | 22.2 |